Conformers, computed (gas phase, atoms numbered as in the SMILES, hydrogens last, from a machine-learned potential, ±0.1 kcal/mol)

C=C[C@H](S/C=C/[SiH3])C(C)(C)C

conformer: shape | energy above the lowest (kcal/mol)
- 1: C1-C2-C3-S4 -115°; C2-C3-S4-C5 67°; C3-S4-C5-C6 169°; C2-C3-C8-C9 -174° | 0.00
- 2: C1-C2-C3-S4 -121°; C2-C3-S4-C5 142°; C3-S4-C5-C6 169°; C2-C3-C8-C9 -179° | 1.54
- 3: C1-C2-C3-S4 -104°; C2-C3-S4-C5 -50°; C3-S4-C5-C6 -174°; C2-C3-C8-C9 -171° | 2.38

CC(=O)CC1=CCCS1(=O)=O

- 1: C1-C2-C4-C5 100°; C2-C4-C5-C6 80° | 0.00
- 2: C1-C2-C4-C5 -173°; C2-C4-C5-C6 -13° | 0.00
- 3: C1-C2-C4-C5 -116°; C2-C4-C5-C6 -92° | 0.00
- 4: C1-C2-C4-C5 -101°; C2-C4-C5-C6 -81° | 0.05
- 5: C1-C2-C4-C5 29°; C2-C4-C5-C6 -110° | 1.12